**Electron affinities of radicals (computed, isolated molecules, 298.15 K, ±0.5 kcal/mol)**

| radical | anion | electron affinity (kcal/mol) |
| --- | --- | --- |
| [CH2]S(=O)(=O)Cc1ccc(Cl)cc1 | [CH2-]S(=O)(=O)Cc1ccc(Cl)cc1 | 58.0 |
| CS(=O)(=O)[CH]c1ccc(Cl)cc1 | CS(=O)(=O)[CH-]c1ccc(Cl)cc1 | 57.5 |
| [CH2]S(=O)(=O)Cc1ccc(N)cc1 | [CH2-]S(=O)(=O)Cc1ccc(N)cc1 | 51.7 |
| CS(=O)(=O)[CH]c1ccc(N)cc1 | CS(=O)(=O)[CH-]c1ccc(N)cc1 | 45.7 |
| CS(=O)(=O)Cc1ccc([NH])cc1 | CS(=O)(=O)Cc1ccc([NH-])cc1 | 49.8 |
| [CH2]S(=O)(=O)Cc1ccc([N+](=O)[O-])cc1 | [CH2-]S(=O)(=O)Cc1ccc([N+](=O)[O-])cc1 | 63.9 |
| CS(=O)(=O)[CH]c1ccc([N+](=O)[O-])cc1 | CS(=O)(=O)[CH-]c1ccc([N+](=O)[O-])cc1 | 71.8 |
| [CH2]S(=O)(=O)Cc1ccco1 | [CH2-]S(=O)(=O)Cc1ccco1 | 55.3 |
| CS(=O)(=O)[CH]c1ccco1 | CS(=O)(=O)[CH-]c1ccco1 | 48.0 |